Computed electron affinities of radicals (gas phase, 298.15 K, machine-learned potential, ±0.6 kcal/mol)

| radical | anion | electron affinity (kcal/mol) |
| --- | --- | --- |
| CC(C)(C)c1cccc2ccc([NH])cc12 | CC(C)(C)c1cccc2ccc([NH-])cc12 | 43.5 |
| CC(C)(C)c1cccc2ccc(C[O])cc12 | CC(C)(C)c1cccc2ccc(C[O-])cc12 | 53.9 |
| CC(C)(C)c1cccc2ccc([O])cc12 | CC(C)(C)c1cccc2ccc([O-])cc12 | 55.6 |
| [CH2]S(=O)(=O)c1ccc2cccc(C(C)(C)C)c2c1 | [CH2-]S(=O)(=O)c1ccc2cccc(C(C)(C)C)c2c1 | 56.8 |